# Conformers of CSN1CCC(Br)CC1 (calculated, isolated molecules, atoms numbered as in the SMILES, hydrogens last, from a machine-learned potential, ±0.4 kJ/mol)

conformer: shape | energy above the lowest (kJ/mol)
1: C1-S2-N3-C4 -67°; S2 on N3 equatorial; Br7 on C6 equatorial | 0.0
2: C1-S2-N3-C4 111°; S2 on N3 equatorial; Br7 on C6 equatorial | 4.3
3: C1-S2-N3-C4 -115°; S2 on N3 axial; Br7 on C6 axial | 5.8
4: C1-S2-N3-C4 -116°; S2 on N3 axial; Br7 on C6 equatorial | 5.9